Interaction energies (calculated, isolated molecules, molecules kept rigid in the shapes that they have in contact, zero with the same shapes far apart, from a machine-learned potential, ±0.4 kJ/mol)

**N#C/C=C/CF and C=C (ethylene), C···C**

| distance (Å) | interaction energy (kJ/mol) |
| --- | --- |
| 3.27 | -7.6 |
| 3.47 | -11.4 |
| 3.67 | -12.3 |
| 3.87 | -11.7 |
| 4.07 | -10.6 |
| 4.37 | -8.5 |
| 4.67 | -6.6 |
| 5.17 | -4.3 |
| 5.67 | -2.8 |
| 6.67 | -1.3 |
| 7.67 | -0.7 |
| 9.67 | -0.2 |

**O=CC1CCC1 and CC(=O)O (acetic acid), O···H**

| distance (Å) | interaction energy (kJ/mol) |
| --- | --- |
| 1.38 | -13.2 |
| 1.58 | -37.8 |
| 1.78 | -43.0 |
| 1.98 | -40.3 |
| 2.18 | -35.0 |
| 2.48 | -26.6 |
| 2.78 | -19.7 |
| 3.28 | -12.1 |
| 3.78 | -7.6 |
| 4.78 | -3.5 |
| 5.78 | -1.7 |
| 7.78 | -0.7 |

**C=CCCP and F (hydrogen fluoride), P···H**

| distance (Å) | interaction energy (kJ/mol) |
| --- | --- |
| 1.88 | -15.2 |
| 2.08 | -29.1 |
| 2.28 | -32.2 |
| 2.48 | -30.5 |
| 2.68 | -26.9 |
| 2.98 | -20.7 |
| 3.28 | -15.4 |
| 3.78 | -9.2 |
| 4.28 | -5.5 |
| 5.28 | -2.2 |
| 6.28 | -0.9 |
| 8.28 | -0.3 |

**FCCCCBr and CCl (chloromethane), Br···Cl**

| distance (Å) | interaction energy (kJ/mol) |
| --- | --- |
| 4.03 | -15.7 |
| 4.23 | -20.0 |
| 4.43 | -21.0 |
| 4.63 | -20.3 |
| 4.83 | -18.9 |
| 5.13 | -16.3 |
| 5.43 | -13.7 |
| 5.93 | -10.0 |
| 6.43 | -7.1 |
| 7.43 | -3.6 |
| 8.43 | -2.0 |
| 10.43 | -0.7 |

**NC=O (formamide) and CC(C)(C)C (neopentane), N···C**

| distance (Å) | interaction energy (kJ/mol) |
| --- | --- |
| 3.29 | -7.0 |
| 3.49 | -11.0 |
| 3.69 | -11.9 |
| 3.89 | -11.4 |
| 4.09 | -10.2 |
| 4.39 | -8.1 |
| 4.69 | -6.2 |
| 5.19 | -3.8 |
| 5.69 | -2.3 |
| 6.69 | -0.9 |
| 7.69 | -0.4 |
| 9.69 | -0.1 |

**C[S@@](=O)CCN and S (hydrogen sulfide), O···S**

| distance (Å) | interaction energy (kJ/mol) |
| --- | --- |
| 2.99 | -16.0 |
| 3.19 | -25.2 |
| 3.39 | -27.3 |
| 3.59 | -26.1 |
| 3.79 | -23.6 |
| 4.09 | -19.2 |
| 4.39 | -15.1 |
| 4.89 | -9.8 |
| 5.39 | -6.1 |
| 6.39 | -2.3 |
| 7.39 | -0.9 |
| 9.39 | -0.2 |